One bond to hydrogen stretched or pressed: computed positions (Å) and forces (kcal/mol/Å, ±0.2); atoms in the order of the SMILES, hydrogens last

molecule,bond,relaxed length (Å),length (Å),"force on H, away from its neighbour (kcal/mol/Å)",energy above the relaxed shape (kcal/mol)
c1csc([C@@H]2C[C@@H]3CCC[C@H]2C3)c1,C10–H24,1.094,1.006,83.5,3.4

c1csc([C@@H]2C[C@@H]3CCC[C@H]2C3)c1:

C1: at (1.816, 3.076, 0.955); force (-0.2, -0.2, 0.4)
C2: at (1.749, 2.763, 2.280); force (0.0, 0.1, -0.2)
S3: at (1.366, 1.109, 2.509); force (0.0, 0.0, 0.1)
C4: at (1.283, 0.808, 0.811); force (0.0, -0.5, 0.1)
C5: at (0.975, -0.577, 0.324); force (-0.1, 0.0, 0.3)
C6: at (0.883, -0.750, -1.216); force (0.0, 0.1, -0.6)
C7: at (-0.370, -1.617, -1.456); force (0.1, -0.2, -0.1)
C8: at (-1.604, -0.745, -1.700); force (-0.3, 0.2, -0.1)
C9: at (-1.752, 0.319, -0.611); force (1.4, 1.9, -0.5)
C10: at (-1.543, -0.250, 0.793); force (63.2, 40.8, -21.8)
C11: at (-0.340, -1.192, 0.866); force (1.9, 1.1, 0.3)
C12: at (-0.540, -2.343, -0.119); force (0.0, -0.1, 0.0)
C13: at (1.552, 1.955, 0.117); force (0.1, 0.3, -0.9)
H14: at (2.043, 4.065, 0.587); force (0.1, 0.0, 0.0)
H15: at (1.899, 3.410, 3.127); force (0.1, 0.1, 0.3)
H16: at (1.778, -1.229, 0.678); force (0.2, 0.0, 0.0)
H17: at (0.803, 0.202, -1.739); force (-0.1, -0.1, 0.2)
H18: at (1.779, -1.245, -1.590); force (-0.1, 0.0, 0.1)
H19: at (-0.231, -2.304, -2.290); force (0.1, 0.0, 0.1)
H20: at (-2.489, -1.387, -1.719); force (0.0, -0.2, -0.1)
H21: at (-1.539, -0.263, -2.678); force (0.1, -0.2, 0.1)
H22: at (-2.732, 0.794, -0.680); force (0.2, -0.2, 0.1)
H23: at (-1.017, 1.108, -0.780); force (-0.5, -0.2, -0.3)
H24: at (-2.356, -0.771, 1.076); force (-67.5, -43.4, 23.2)
H25: at (-1.428, 0.569, 1.506); force (1.5, 0.9, -0.5)
H26: at (-0.209, -1.536, 1.894); force (0.0, 0.0, -0.3)
H27: at (-1.512, -2.826, -0.020); force (-0.4, -0.2, -0.1)
H28: at (0.235, -3.102, 0.014); force (-0.1, 0.1, 0.0)
H29: at (1.570, 2.005, -0.961); force (0.0, -0.1, 0.3)